## Computed reaction enthalpies from bond strengths (gas phase, 298.15 K, bond dissociation enthalpies in kJ/mol, machine-learned potential, ±2 kJ/mol)

NCC=CCC=O + chloromethane (CCl) → methane (C) + NCC=C(Cl)CC=O
Broken: H-C in NCC=CCC=O 457.9, C-Cl in chloromethane (CCl) 349.7
Formed: H-C in methane (C) 438.0, C-Cl in NCC=C(Cl)CC=O 394.1
ΔH = 807.6 - 832.1 = -24.5 kJ/mol

CC(=O)OC=CC=CO + water (O) → CC(=O)OC(O)=CC=CO + hydrogen ([H][H])
Broken: C-H in CC(=O)OC=CC=CO 483.2, O-H in water (O) 496.4
Formed: C-O in CC(=O)OC(O)=CC=CO 482.4, H-H in hydrogen ([H][H]) 435.4
ΔH = 979.6 - 917.8 = 61.8 kJ/mol

CC(C)c1ccnnn1 + hydrogen ([H][H]) → CCc1ccnnn1 + methane (C)
Broken: C-C in CC(C)c1ccnnn1 325.0, H-H in hydrogen ([H][H]) 435.4
Formed: C-H in CCc1ccnnn1 368.9, C-H in methane (C) 438.0
ΔH = 760.4 - 806.9 = -46.5 kJ/mol